Bond dissociation enthalpy by substituent, calculated (gas phase, 298.15 K, ±2 kJ/mol):

substituent,molecule,product,bond dissociation enthalpy (kJ/mol)
carboxy,CC(C)CNCC(=O)O,CC(C)C[NH] + [CH2]C(=O)O,328.3
H,CNCC(C)C,[CH3] + CC(C)C[NH],337.9
chloro,CC(C)CNCCl,CC(C)C[NH] + [CH2]Cl,360.2
nitro,CC(C)CNC[N+](=O)[O-],CC(C)C[NH] + [CH2][N+](=O)[O-],365.7
fluoro,CC(C)CNCF,CC(C)C[NH] + [CH2]F,383.2

substituent,molecule,product,bond dissociation enthalpy (kJ/mol)
carbamoyl,NC(=O)c1ccc(-c2ccccc2)s1,NC(=O)c1[c]cc(-c2ccccc2)s1 + [H],478.4
amino,Nc1ccc(-c2ccccc2)s1,Nc1[c]cc(-c2ccccc2)s1 + [H],485.4
mercapto,Sc1ccc(-c2ccccc2)s1,Sc1[c]cc(-c2ccccc2)s1 + [H],485.9
ethynyl,C#Cc1ccc(-c2ccccc2)s1,C#Cc1[c]cc(-c2ccccc2)s1 + [H],487.0
bromo,Brc1ccc(-c2ccccc2)s1,Brc1[c]cc(-c2ccccc2)s1 + [H],487.1

substituent,molecule,product,bond dissociation enthalpy (kJ/mol)
H,CC#CC(C)O,CC#C[C](C)O + [H],347.0
carboxymethyl,CC#CC(O)CCC(=O)O,CC#C[C](O)CCC(=O)O + [H],350.2
acetyl,CC#CC(O)CC(C)=O,CC#C[C](O)CC(C)=O + [H],350.4
methoxy,CC#CC(O)COC,CC#C[C](O)COC + [H],350.7
carboxy,CC#CC(O)CC(=O)O,CC#C[C](O)CC(=O)O + [H],353.2